## Conformers, calculated (isolated molecules, atoms numbered as in the SMILES, hydrogens last, machine-learned potential, ±0.004 eV)

### OB(O)/C=C(/C(F)F)C1CC1

{"conformer": "1", "shape": "H12-O1-B2-O3 -177°; O1-B2-O3-H13 0°; O1-B2-C4-C5 -9°; C4-C5-C6-F7 111°; C4-C5-C9-C10 -125°", "energy_above_the_lowest_ev": 0.000}
{"conformer": "2", "shape": "H12-O1-B2-O3 0°; O1-B2-O3-H13 180°; O1-B2-C4-C5 -1°; C4-C5-C6-F7 4°; C4-C5-C9-C10 167°", "energy_above_the_lowest_ev": 0.039}
{"conformer": "3", "shape": "H12-O1-B2-O3 -180°; O1-B2-O3-H13 0°; O1-B2-C4-C5 149°; C4-C5-C6-F7 -122°; C4-C5-C9-C10 -46°", "energy_above_the_lowest_ev": 0.098}
{"conformer": "4", "shape": "H12-O1-B2-O3 0°; O1-B2-O3-H13 0°; O1-B2-C4-C5 -163°; C4-C5-C6-F7 133°; C4-C5-C9-C10 138°", "energy_above_the_lowest_ev": 0.218}

### OB(O)/C=C(\C(F)F)C1CC1

{"conformer": "1", "shape": "H12-O1-B2-O3 180°; O1-B2-O3-H13 0°; O1-B2-C4-C5 175°; C4-C5-C6-F7 -121°; C4-C5-C9-C10 -35°", "energy_above_the_lowest_ev": 0.000}
{"conformer": "2", "shape": "H12-O1-B2-O3 0°; O1-B2-O3-H13 179°; O1-B2-C4-C5 -7°; C4-C5-C6-F7 -119°; C4-C5-C9-C10 -81°", "energy_above_the_lowest_ev": 0.013}
{"conformer": "3", "shape": "H12-O1-B2-O3 173°; O1-B2-O3-H13 -1°; O1-B2-C4-C5 -33°; C4-C5-C6-F7 -161°; C4-C5-C9-C10 -89°", "energy_above_the_lowest_ev": 0.026}

### CC(C)(C)c1cccc(C(=O)NCS(C)(=O)=O)c1

{"conformer": "1", "shape": "C1-C2-C5-C6 2°; C8-C9-C10-O11 156°; C9-C10-N12-C13 174°; C10-N12-C13-S14 -97°; N12-C13-S14-C15 68°", "energy_above_the_lowest_ev": 0.000}
{"conformer": "2", "shape": "C1-C2-C5-C6 -1°; C8-C9-C10-O11 -27°; C9-C10-N12-C13 170°; C10-N12-C13-S14 -96°; N12-C13-S14-C15 68°", "energy_above_the_lowest_ev": 0.003}
{"conformer": "3", "shape": "C1-C2-C5-C6 -179°; C8-C9-C10-O11 -27°; C9-C10-N12-C13 171°; C10-N12-C13-S14 -97°; N12-C13-S14-C15 69°", "energy_above_the_lowest_ev": 0.004}
{"conformer": "4", "shape": "C1-C2-C5-C6 -3°; C8-C9-C10-O11 -21°; C9-C10-N12-C13 -174°; C10-N12-C13-S14 96°; N12-C13-S14-C15 -71°", "energy_above_the_lowest_ev": 0.007}